# Bond lengths and angles of CC(=O)Oc1ccncc1OC(C)=O (computed, gas phase, atoms numbered as in the SMILES, hydrogens last)

| bond | length (Å) |
| --- | --- |
| C1-C2 | 1.494 |
| C2=O3 | 1.193 |
| C2-O4 | 1.379 |
| O4-C5 | 1.373 |
| C5:C6 | 1.385 |
| C6:C7 | 1.389 |
| C7:N8 | 1.335 |
| N8:C9 | 1.332 |
| C9:C10 | 1.386 |
| C10-O11 | 1.383 |
| O11-C12 | 1.366 |
| C12-C13 | 1.496 |
| C12=O14 | 1.197 |
| C10:C5 | 1.388 |
| C1-H15 | 1.084 |
| C1-H16 | 1.089 |
| C1-H17 | 1.087 |
| C6-H18 | 1.078 |
| C7-H19 | 1.081 |
| C9-H20 | 1.082 |
| C13-H21 | 1.089 |
| C13-H22 | 1.084 |
| C13-H23 | 1.087 |

| angle | value (degrees) |
| --- | --- |
| C1-C2-O3 | 127.0 |
| C1-C2-O4 | 109.4 |
| O3-C2-O4 | 123.5 |
| C2-O4-C5 | 117.6 |
| O4-C5-C6 | 123.6 |
| O4-C5-C10 | 118.0 |
| C6-C5-C10 | 118.3 |
| C5-C6-C7 | 118.2 |
| C6-C7-N8 | 124.1 |
| C7-N8-C9 | 117.0 |
| N8-C9-C10 | 123.3 |
| C9-C10-O11 | 118.5 |
| C9-C10-C5 | 119.1 |
| O11-C10-C5 | 122.3 |